## Reaction enthalpies from bond strengths, calculated (gas phase, 298.15 K, bond dissociation enthalpies in kcal/mol, machine-learned potential, ±0.4 kcal/mol)

CC#CC=N + N -> CC#CC=NN + [H][H]; broken N-H in CC#CC=N 92.0, N-H in N 107.2; formed N-N in CC#CC=NN 67.4, H-H in [H][H] 104.1; ΔH 199.2 - 171.5 = 27.7 kcal/mol

CC(=O)CC=N + N -> CC(=O)CN + C=N; broken C-C in CC(=O)CC=N 82.9, N-H in N 107.2; formed C-N in CC(=O)CN 80.7, C-H in C=N 95.9; ΔH 190.1 - 176.6 = 13.5 kcal/mol

CC(=O)OC=N + C -> COC(C)=O + C=N; broken O-C in CC(=O)OC=N 93.1, C-H in C 104.7; formed O-C in COC(C)=O 87.2, C-H in C=N 95.9; ΔH 197.8 - 183.1 = 14.7 kcal/mol

CC(C)C=N + Cl -> CCl + CCC=N; broken C-C in CC(C)C=N 76.8, Cl-H in Cl 103.0; formed C-Cl in CCl 83.6, C-H in CCC=N 87.1; ΔH 179.8 - 170.7 = 9.1 kcal/mol

CC=N + CCl -> CCC=N + Cl; broken C-H in CC=N 91.2, C-Cl in CCl 83.6; formed C-C in CCC=N 79.0, H-Cl in Cl 103.0; ΔH 174.8 - 182.0 = -7.2 kcal/mol

COC=N + Br -> CBr + N=CO; broken C-O in COC=N 80.2, Br-H in Br 87.2; formed C-Br in CBr 70.2, O-H in N=CO 102.4; ΔH 167.4 - 172.6 = -5.2 kcal/mol

CP(C)C=N + N -> N=CN + CPC; broken C-P in CP(C)C=N 69.9, N-H in N 107.2; formed C-N in N=CN 98.2, P-H in CPC 80.1; ΔH 177.1 - 178.3 = -1.2 kcal/mol

N#Cc1ccc(C=N)cc1 + Cl -> N=Cc1ccc(Cl)cc1 + C#N; broken C-C in N#Cc1ccc(C=N)cc1 131.2, Cl-H in Cl 103.0; formed C-Cl in N=Cc1ccc(Cl)cc1 97.0, C-H in C#N 126.3; ΔH 234.2 - 223.3 = 10.9 kcal/mol